Computed reaction thermochemistry (isolated molecules, 298.15 K, from a machine-learned potential, ±2 kJ/mol)

reaction: heat of reaction (kJ/mol) | Gibbs energy of reaction (kJ/mol) | log10 K
NC(=O)C1COCO1 + O (water) → N (ammonia) + O=C(O)C1COCO1: 18.8 | 20.5 | -3.6